Calculated positions (Å) and forces (eV/Å, ±0.009), one bond to hydrogen stretched or pressed. Atoms in the order of the SMILES, hydrogens last

molecule,bond,relaxed length (Å),length (Å),"force on H, away from its neighbour (eV/Å)",energy above the relaxed shape (eV)
CC(C)[C@H](C=O)Cc1ccc(N)cc1,C1–H15,1.090,1.307,-3.948,0.527
[N-]=[N+]=CCB(O)O,C4–H10,1.093,1.004,3.663,0.148
C#CCCO[SiH2]CF,C3–H11,1.090,1.417,-4.414,0.981
C=C[C@H](O/C=C/[SiH3])c1ccco1,Si7–H19,1.478,1.359,2.789,0.150
C=CO[C@H](/C=C/N(C)C)C1CC1,C4–H16,1.096,1.316,-3.690,0.498
O=[N+]([O-])COCc1ccncc1,C8–H17,1.082,1.406,-4.747,1.037
CC(=O)CCOC(=O)C[C@H]1CO1,C11–H23,1.083,1.408,-4.618,1.019

**CC(C)[C@H](C=O)Cc1ccc(N)cc1**

31
positions, forces
C 0.365 2.844 -2.147 1.557 1.692 2.419
C -0.877 2.152 -1.594 0.124 0.109 0.177
C -1.591 1.360 -2.682 0.039 -0.001 -0.069
C -0.549 1.261 -0.374 -0.005 -0.008 0.018
C -0.274 2.180 0.791 -0.007 0.010 0.003
O 0.806 2.356 1.301 0.005 -0.014 0.024
C 0.589 0.263 -0.599 0.001 0.026 -0.032
C 0.574 -0.860 0.403 0.000 -0.005 -0.007
C 1.326 -0.807 1.576 -0.006 -0.004 -0.001
C 1.279 -1.837 2.506 0.029 -0.005 0.051
C 0.477 -2.957 2.290 -0.014 0.008 -0.029
N 0.382 -3.967 3.253 0.017 -0.013 0.018
C -0.279 -3.018 1.118 -0.014 -0.015 -0.021
C -0.226 -1.984 0.194 0.009 0.007 0.021
H 1.004 3.510 -1.221 -1.902 -2.007 -2.818
H 0.088 3.541 -2.937 0.080 0.126 0.125
H 1.057 2.118 -2.573 0.116 0.072 0.136
H -1.568 2.927 -1.245 -0.002 -0.005 -0.002
H -0.956 0.567 -3.078 -0.004 0.010 0.003
H -1.859 2.012 -3.513 -0.003 -0.005 -0.006
H -2.505 0.903 -2.302 0.010 0.009 0.016
H -1.465 0.714 -0.121 0.006 0.004 -0.003
H -1.153 2.751 1.145 -0.006 0.001 -0.007
H 0.502 -0.154 -1.604 0.003 -0.004 0.005
H 1.539 0.794 -0.547 -0.009 -0.002 0.001
H 1.948 0.057 1.765 0.002 0.003 -0.001
H 1.870 -1.772 3.412 -0.015 0.003 -0.027
H 1.196 -4.043 3.842 -0.006 0.003 0.001
H 0.130 -4.866 2.877 -0.005 0.000 -0.002
H -0.906 -3.881 0.930 0.006 0.015 0.009
H -0.814 -2.056 -0.713 -0.003 -0.006 -0.002

**[N-]=[N+]=CCB(O)O**

12
positions, forces
N -0.754 -2.209 2.502 0.001 0.003 -0.002
N -0.463 -1.241 1.973 0.015 0.014 -0.005
C -0.118 -0.165 1.332 0.014 -0.062 0.044
C -0.731 0.154 -0.004 2.286 -2.584 -0.329
B 0.336 0.486 -1.123 0.059 -0.070 -0.008
O -0.076 1.136 -2.243 -0.020 -0.001 0.016
O 1.645 0.127 -1.013 0.003 0.012 -0.021
H 0.465 0.533 1.910 0.009 0.010 0.013
H -1.298 -0.714 -0.351 0.049 -0.053 -0.009
H -1.399 0.900 0.067 -2.426 2.730 0.289
H 0.640 1.256 -2.871 0.007 0.007 -0.004
H 1.813 -0.327 -0.184 0.003 -0.008 0.014

**C#CCCO[SiH2]CF**

17
positions, forces
C -1.299 -1.897 -3.315 0.001 -0.111 -0.091
C -1.289 -0.967 -2.550 -0.222 0.293 0.278
C -1.249 0.135 -1.592 -3.252 0.596 1.015
C -0.403 -0.221 -0.381 -0.435 0.137 0.133
O -0.401 0.900 0.494 0.062 -0.053 -0.021
Si 0.203 0.839 2.010 -0.022 0.000 0.025
C 2.076 0.673 1.996 0.019 0.008 0.017
F 2.426 -0.540 1.379 -0.003 -0.004 -0.006
H -1.316 -2.710 -3.998 0.012 0.022 0.017
H -0.834 1.026 -2.064 -0.308 0.069 0.086
H -2.561 0.455 -1.163 4.091 -0.969 -1.346
H -0.821 -1.096 0.122 0.031 0.000 -0.005
H 0.615 -0.460 -0.690 0.019 0.016 -0.081
H -0.148 2.110 2.664 0.004 -0.001 -0.004
H -0.354 -0.317 2.741 0.006 0.000 -0.008
H 2.495 0.666 3.005 -0.003 0.003 -0.009
H 2.557 1.477 1.438 0.000 -0.005 0.001

**C=C[C@H](O/C=C/[SiH3])c1ccco1**

24
positions, forces
C -0.671 2.630 2.146 0.035 0.010 -0.012
C 0.372 2.263 1.407 -0.009 0.016 0.018
C 0.476 0.971 0.649 -0.012 -0.025 0.005
O 0.830 1.330 -0.687 0.012 0.014 -0.014
C 1.320 0.347 -1.482 -0.018 -0.011 0.042
C 1.487 -0.952 -1.201 -0.029 0.030 -0.013
Si 2.181 -2.083 -2.479 -2.216 1.189 -0.857
C -0.763 0.142 0.670 0.011 0.008 -0.001
C -1.924 0.182 -0.028 -0.020 -0.001 -0.017
C -2.725 -0.897 0.468 0.032 0.003 0.012
C -1.987 -1.502 1.429 -0.004 -0.013 0.012
O -0.782 -0.883 1.567 -0.001 -0.006 0.003
H -0.660 3.565 2.687 -0.008 -0.006 -0.003
H -1.552 2.009 2.229 -0.007 -0.005 0.003
H 1.247 2.898 1.330 -0.006 -0.005 0.002
H 1.287 0.374 1.080 0.000 0.005 -0.006
H 1.583 0.766 -2.444 -0.003 0.005 -0.017
H 1.188 -1.342 -0.235 -0.005 0.011 0.004
H 3.316 -2.691 -2.043 2.330 -1.245 0.895
H 2.494 -1.287 -3.684 -0.025 0.019 -0.027
H 1.221 -3.146 -2.838 -0.045 -0.004 -0.022
H -2.170 0.885 -0.804 0.007 -0.004 0.011
H -3.710 -1.184 0.148 -0.020 -0.001 -0.005
H -2.158 -2.342 2.077 -0.003 0.014 -0.015

**C=CO[C@H](/C=C/N(C)C)C1CC1**

29
positions, forces
C -2.974 -0.100 -0.028 0.023 0.028 0.017
C -2.573 -1.323 -0.380 -0.074 -0.005 -0.070
O -1.368 -1.909 -0.202 0.153 0.232 0.275
C -0.340 -1.143 0.445 -1.319 1.311 2.305
C 0.280 -0.169 -0.504 -0.145 0.120 0.213
C 0.380 1.136 -0.219 0.034 0.068 0.001
N 1.048 2.106 -0.945 -0.007 -0.023 -0.031
C 1.555 1.704 -2.237 0.032 -0.024 0.041
C 0.425 3.416 -0.941 -0.001 0.016 0.021
C 0.652 -2.145 0.963 -0.177 0.162 0.229
C 1.433 -1.793 2.193 0.027 -0.024 0.015
C 0.361 -2.849 2.254 0.052 -0.029 -0.001
H -3.996 0.174 -0.233 -0.019 -0.005 -0.007
H -2.335 0.630 0.439 -0.022 -0.011 -0.029
H -3.247 -2.012 -0.872 0.020 0.009 0.013
H -0.865 -0.506 1.470 1.513 -1.793 -2.848
H 0.687 -0.587 -1.415 -0.020 -0.035 0.004
H -0.064 1.516 0.696 -0.010 -0.029 -0.016
H 2.236 0.862 -2.119 -0.020 0.017 -0.006
H 2.105 2.533 -2.674 0.008 0.013 -0.013
H 0.753 1.408 -2.925 -0.013 -0.001 -0.010
H 0.125 3.671 0.074 0.004 -0.005 -0.014
H 1.141 4.160 -1.285 -0.004 -0.006 0.004
H -0.461 3.459 -1.585 -0.003 -0.001 -0.003
H 1.163 -2.708 0.196 -0.005 0.004 -0.045
H 1.225 -0.838 2.654 -0.003 -0.003 -0.022
H 2.464 -2.107 2.248 -0.015 -0.009 -0.005
H 0.667 -3.879 2.351 0.001 0.015 -0.003
H -0.564 -2.600 2.753 -0.011 0.013 -0.015

**O=[N+]([O-])COCc1ccncc1**

20
positions, forces
O 3.509 -1.282 0.464 -0.008 0.026 -0.017
N 3.013 -0.210 0.158 -0.007 -0.063 -0.004
O 3.327 0.879 0.594 0.003 0.037 0.013
C 1.893 -0.301 -0.876 0.032 0.022 -0.002
O 1.335 0.912 -1.165 -0.024 -0.021 -0.009
C 0.451 1.421 -0.158 0.058 0.057 -0.023
C -0.722 0.512 0.082 0.282 0.114 0.268
C -0.981 -0.017 1.339 2.378 0.903 3.151
C -2.071 -0.868 1.503 0.137 0.003 0.405
N -2.891 -1.216 0.512 0.048 0.074 -0.091
C -2.633 -0.703 -0.696 -0.013 -0.012 -0.027
C -1.574 0.154 -0.960 -0.089 -0.061 0.033
H 2.375 -0.694 -1.765 -0.009 0.003 0.001
H 1.203 -1.031 -0.455 -0.005 -0.007 0.015
H 0.123 2.381 -0.549 -0.004 -0.014 -0.005
H 1.004 1.592 0.765 -0.036 -0.018 0.001
H -0.157 0.296 2.434 -2.769 -1.052 -3.709
H -2.290 -1.292 2.474 -0.002 0.001 -0.018
H -3.310 -0.995 -1.488 0.006 0.002 0.006
H -1.413 0.532 -1.961 0.021 0.010 0.013

**CC(=O)CCOC(=O)C[C@H]1CO1**

24
positions, forces
C 2.666 -0.412 -0.620 0.009 -0.028 -0.022
C 1.327 -0.961 -1.025 0.014 0.001 -0.006
O 0.590 -0.380 -1.792 0.003 -0.003 -0.015
C 0.910 -2.288 -0.420 -0.007 0.007 0.033
C 0.261 -2.112 0.948 -0.027 -0.059 -0.006
O -0.920 -1.310 0.826 0.010 0.046 -0.001
C -0.739 0.018 0.960 0.030 -0.021 0.000
O 0.303 0.519 1.303 -0.020 -0.001 0.000
C -1.992 0.771 0.618 -0.057 -0.031 0.018
C -1.723 2.238 0.460 0.076 -0.268 -0.072
C -1.331 2.772 -0.837 -0.047 -2.613 -3.006
O -2.668 2.940 -0.345 0.266 0.053 -0.252
H 3.454 -1.055 -1.018 -0.014 0.014 0.010
H 2.785 0.596 -1.003 0.000 0.013 -0.005
H 2.754 -0.407 0.466 0.000 0.000 0.012
H 0.197 -2.756 -1.095 -0.005 -0.008 -0.010
H 1.778 -2.940 -0.301 0.007 0.000 -0.002
H -0.080 -3.072 1.326 0.016 0.034 -0.012
H 0.940 -1.655 1.664 0.006 0.010 0.010
H -2.396 0.365 -0.309 0.013 0.029 0.004
H -2.734 0.585 1.398 0.020 0.014 -0.003
H -1.408 2.769 1.350 0.028 0.008 0.014
H -1.198 1.889 -1.925 -0.352 2.896 3.581
H -0.748 3.682 -0.883 0.033 -0.091 -0.271